Geometry, calculated (gas phase, Å, at the energy minimum)

35
C13H19NO2
O -0.8447 -1.9606 -1.4790
H 3.2957 -1.6963 -0.3390
C -0.0381 -3.8067 0.5378
H -2.3186 3.4355 -0.1096
C -0.6285 4.0122 1.0772
H 1.4495 -0.6898 0.9784
H -1.9548 1.9212 -2.1747
H -1.1559 4.8184 1.5679
H -2.7478 -0.3245 -1.5371
C 0.7229 1.9537 -0.2143
H 0.6317 -4.3088 1.2354
H 2.4176 2.5385 0.9636
N -1.5539 -0.5469 0.1265
H 1.2162 4.3674 2.1198
C 1.3785 2.7326 0.7359
H 1.9891 -2.2588 1.5614
C 0.7053 3.7609 1.3855
H 1.2495 1.1558 -0.7245
C -1.2819 3.2314 0.1311
H 0.2519 -4.0650 -0.4776
C 0.0164 -2.2988 0.7476
C -1.3447 1.3150 -1.5024
H -0.6303 0.7622 -2.1119
H -1.0471 -4.1839 0.6971
H -0.4092 -2.0639 1.7268
C -2.2651 0.3137 -0.8001
C -0.8285 -1.5999 -0.3047
H -1.3968 -0.2193 1.0629
H 2.2419 -3.0129 -0.8339
H 0.9808 -1.4646 -1.9000
O 1.8351 -1.1304 -1.6004
C 1.4578 -1.7577 0.7475
C -0.6160 2.1932 -0.5234
C 2.2573 -1.9614 -0.5337
H -3.0353 0.8384 -0.2362

Structure: C[C@@H](CCO)C(=O)NCCc1ccccc1

22
C10H10FN
C 0.4039 -1.6819 -2.1623
C -0.9074 1.9948 1.2734
H 2.4012 -2.3641 0.2608
C 1.7250 -2.1371 -0.5470
H -2.6954 0.9459 1.8308
C -0.1302 -0.4373 0.0745
C 0.2577 -1.7248 -0.5908
H -0.2124 -2.3957 -2.7070
N -1.3156 3.2174 1.8158
H -0.4196 -2.5209 -0.2798
C 1.8064 -2.1063 -1.8752
H -1.9768 3.1304 2.5694
C -1.7400 0.8778 1.3265
H -2.0107 -1.1737 0.7892
C -1.3505 -0.3171 0.7342
H 0.2885 -0.6842 -2.5816
H 1.6570 0.6184 -0.4705
C 0.3183 1.8835 0.6127
H -0.5559 3.8260 2.0716
F 2.7839 -2.3788 -2.7325
H 0.9748 2.7427 0.5602
C 0.6979 0.6849 0.0276

Structure: Nc1ccc([C@@H]2C=C(F)C2)cc1

18
C6H9F2N
C -0.2619 0.5083 0.9426
F 1.1277 1.5189 3.8726
H -1.8963 -1.0093 -0.5110
H 0.8611 -0.6152 -3.0495
H 1.0122 -0.0884 -0.7100
H -0.7266 1.7715 3.1924
H -1.2646 0.4119 1.3473
H 1.3404 -1.9277 -2.2187
C -0.6838 -1.6668 -2.2294
H -0.9092 -2.7225 -2.0621
H -1.4243 -1.3247 -2.9560
C 0.3014 1.9345 2.8715
N 0.6280 -1.5777 -2.8452
F 0.4989 3.2778 2.7521
C 0.6369 1.2460 1.6032
C 0.0129 -0.1872 -0.3013
H 1.6499 1.3748 1.2430
C -0.9025 -0.9243 -0.9417

Structure: NC/C=C/C=C/C(F)F

18
C6H9F2N
C 0.5148 -0.8821 -1.2224
C -0.1666 -0.2919 -0.0825
H 0.2891 0.5307 0.4513
C 1.7027 -0.5211 -1.7272
H -1.6377 1.7957 1.3714
F 2.7145 1.5429 -2.1362
C 2.5577 0.5683 -1.1936
H 2.1882 1.0401 -0.2877
H 2.1124 -1.0336 -2.5874
H -0.0070 -1.6992 -1.7082
H -3.1629 -0.0507 1.1824
N -1.5124 1.0333 2.0247
C -1.3531 -0.7440 0.3428
H -2.1394 -0.9249 2.2989
H -1.8188 -1.5762 -0.1753
C -2.1203 -0.1816 1.4982
F 3.8068 0.0878 -0.9329
H -1.9677 1.3066 2.8838

Structure: NC/C=C/C=C\C(F)F

29
C11H11F3N2O2
H 1.3246 -0.7749 -0.5330
H 2.2452 -1.3556 5.7875
O -0.8783 0.1315 1.5341
N 1.2115 -0.6896 1.8553
C 1.1347 -0.4788 3.2739
F -2.4018 2.1133 -5.3024
H 1.1017 -0.6804 -2.7578
H 3.6530 -0.2803 5.6576
O 3.5041 -0.5756 3.1495
H -0.2591 -0.1709 -4.7401
H 2.1556 -0.6976 1.4986
H 0.6646 0.4803 3.5099
C -0.3891 -0.0279 -1.3503
C -1.9293 0.5564 -3.6007
C -2.4256 0.7968 -2.3268
C -0.6529 0.0237 -3.7532
C 0.1752 -0.2602 1.0694
C 2.5276 -0.4983 3.8635
C 0.1094 -0.2647 -2.6363
H 0.5290 -1.2440 3.7651
H 1.9978 0.3824 5.7439
F -4.0448 0.9447 -4.5540
H -2.0586 0.6884 -0.2114
F -2.5466 0.0296 -5.8064
C 2.6199 -0.4251 5.3598
C -1.6687 0.5087 -1.1978
N 0.4512 -0.3474 -0.2801
C -2.7334 0.9075 -4.8117
H -3.4168 1.2081 -2.2058

Structure: CC(=O)CNC(=O)Nc1ccc(C(F)(F)F)cc1

25
C7H9BrClN3O3S
O 3.7267 1.8132 -1.5113
C -0.8842 -1.9043 1.6671
O 0.5003 0.5174 -1.5452
H 2.1632 -1.1659 -0.2260
N -1.8830 0.9770 -0.2414
H 1.7454 1.5054 -2.8065
H -1.5588 -0.9935 -0.6761
H -2.2338 2.9255 0.3707
H -1.4967 1.9295 1.6373
S 0.9166 -2.0865 1.5046
H 0.7502 0.6326 0.5030
C 0.3379 -0.0404 -0.2505
N -2.2323 -3.7081 0.3088
Br -1.2515 -2.2196 3.5521
C -1.6225 -2.9346 0.9159
H -0.5368 2.5012 0.2578
N 2.6268 1.1294 -0.9572
Cl 0.6690 -2.4711 -1.4648
C -1.1618 -0.2082 -0.0300
H -2.8736 0.7937 -0.2067
C -1.5149 2.1344 0.5648
H 4.3654 1.7870 -0.7964
O -1.3355 -0.6381 1.3704
C 1.0993 -1.3640 -0.1306
C 1.6844 1.0878 -1.8098

Structure: CN[C@@H]1O[C@@](Br)(C#N)S[C@@H](Cl)[C@H]1O/C=N/O